Effects of one substituent, calculated (gas phase, 298.15 K, machine-learned potential, ±3 kJ/mol)

Bond dissociation enthalpy

| substituent | molecule | product | bond dissociation enthalpy (kJ/mol) |
| --- | --- | --- | --- |
| 4-fluorophenyl | CC(C)(C)C(CO)Cc1ccc(F)cc1 | CC(C)(C)C([CH]c1ccc(F)cc1)CO + [H] | 363.3 |
| hydroxy | CC(C)(C)C(CO)CO | CC(C)(C)C([CH]O)CO + [H] | 391.3 |
| chloromethyl | CC(C)(C)C(CO)CCCl | CC(C)(C)C([CH]CCl)CO + [H] | 403.7 |
| isopropyl | CC(C)CC(CO)C(C)(C)C | CC(C)[CH]C(CO)C(C)(C)C + [H] | 404.3 |
| aminomethyl | CC(C)(C)C(CO)CCN | CC(C)(C)C([CH]CN)CO + [H] | 410.4 |
| trifluoromethyl | CC(C)(C)C(CO)CC(F)(F)F | CC(C)(C)C([CH]C(F)(F)F)CO + [H] | 420.1 |
| H | CC(CO)C(C)(C)C | [CH2]C(CO)C(C)(C)C + [H] | 421.9 |

| substituent | molecule | product | bond dissociation enthalpy (kJ/mol) |
| --- | --- | --- | --- |
| ethynyl | C#CC(C)(C)CC=C | C#C[C](C)CC=C + [CH3] | 323.4 |
| methoxycarbonyl | C=CCC(C)(C)C(=O)OC | C=CC[C](C)C(=O)OC + [CH3] | 337.0 |
| carbamoyl | C=CCC(C)(C)C(N)=O | C=CC[C](C)C(N)=O + [CH3] | 340.3 |
| amino | C=CCC(C)(C)N | C=CC[C](C)N + [CH3] | 341.8 |
| tert-butyl | C=CCC(C)(C)C(C)(C)C | C=CC[C](C)C(C)(C)C + [CH3] | 351.3 |
| hydroxy | C=CCC(C)(C)O | C=CC[C](C)O + [CH3] | 357.8 |
| chloro | C=CCC(C)(C)Cl | C=CC[C](C)Cl + [CH3] | 368.0 |
| fluoro | C=CCC(C)(C)F | C=CC[C](C)F + [CH3] | 382.2 |

Proton affinity

| substituent | molecule | product | proton affinity (kJ/mol) |
| --- | --- | --- | --- |
| 4-(trifluoromethyl)phenyl | O=C(O)CCC(=O)c1ccc(C(F)(F)F)cc1 | O=C(O)CCC(=[OH+])c1ccc(C(F)(F)F)cc1 | 853.9 |
| mercapto | O=C(O)CCC(=O)S | O=C(O)CCC(=[OH+])S | 864.3 |
| methyl | CC(=O)CCC(=O)O | CC(=[OH+])CCC(=O)O | 874.9 |
| methylthio | CSC(=O)CCC(=O)O | CSC(=[OH+])CCC(=O)O | 889.0 |
| 4-chlorophenyl | O=C(O)CCC(=O)c1ccc(Cl)cc1 | O=C(O)CCC(=[OH+])c1ccc(Cl)cc1 | 894.0 |
| amino | NC(=O)CCC(=O)O | NC(=[OH+])CCC(=O)O | 914.2 |